## Torsional profiles, calculated (isolated molecules, the rest relaxed at each angle, atoms numbered as in the SMILES, hydrogens last, ±0.1 kcal/mol)

### C[Si](C)(C)c1ncccn1

| C1-Si2-C5-N6 angle (degrees) | torsional energy (kcal/mol) |
| --- | --- |
| 0 | 0.0 |
| 30 | 0.1 |
| 60 | 0.0 |
| 90 | 0.1 |
| 120 | 0.0 |
| 150 | 0.1 |
| 180 | 0.0 |
| 210 | 0.1 |
| 240 | 0.0 |
| 270 | 0.1 |
| 300 | 0.0 |
| 330 | 0.1 |

### C#CC[C@@H](C)CC

| C2-C3-C4-C5 angle (degrees) | torsional energy (kcal/mol) |
| --- | --- |
| 0 | 4.7 |
| 30 | 2.1 |
| 60 | 0.0 |
| 90 | 1.7 |
| 120 | 3.5 |
| 150 | 1.3 |
| 180 | 0.1 |
| 210 | 2.8 |
| 240 | 4.9 |
| 270 | 2.1 |
| 300 | 0.1 |
| 330 | 2.6 |

### CC#Cc1ccc([N+](=O)[O-])cc1

| C6-C7-N8-O9 angle (degrees) | torsional energy (kcal/mol) |
| --- | --- |
| 0 | 0.0 |
| 30 | 0.9 |
| 60 | 3.8 |
| 90 | 5.7 |
| 120 | 3.7 |
| 150 | 0.9 |
| 180 | 0.0 |
| 210 | 0.9 |
| 240 | 3.7 |
| 270 | 5.7 |
| 300 | 3.8 |
| 330 | 0.9 |